**Electron affinities of radicals (calculated, isolated molecules, 298.15 K, ±0.03 eV)**

| radical | anion | electron affinity (eV) |
| --- | --- | --- |
| CC(=O)Nc1cc2ccc([NH])cc2o1 | CC(=O)Nc1cc2ccc([NH-])cc2o1 | 1.671 |
| C=CC([CH]C=O)CC1CC1 | C=CC([CH-]C=O)CC1CC1 | 1.940 |
| [CH2]C(=O)NC(C)(C)CO | [CH2-]C(=O)NC(C)(C)CO | 2.012 |
| [CH2]C(=O)Nc1cc2ccc(N)cc2o1 | [CH2-]C(=O)Nc1cc2ccc(N)cc2o1 | 2.063 |
| CS(=O)(=O)[CH]CCCCc1ccccc1 | CS(=O)(=O)[CH-]CCCCc1ccccc1 | 2.168 |
| [CH2]S(=O)(=O)CCCCCc1ccccc1 | [CH2-]S(=O)(=O)CCCCCc1ccccc1 | 2.375 |
| CC(=O)[N]c1cc2ccc(N)cc2o1 | CC(=O)[N-]c1cc2ccc(N)cc2o1 | 2.468 |
| CC(=O)NC(C)(C)C[O] | CC(=O)NC(C)(C)C[O-] | 2.610 |